**Reaction thermochemistry (computed, gas phase, 298.15 K, ±0.4 to 1 kcal/mol)**

reaction	type	ΔH (kcal/mol)	Gibbs energy of reaction (kcal/mol)	log10 K
N=CC(F)(F)F + [H][H] = NCC(F)(F)F	hydrogenation of the C=N bond	-31.0	-22.2	16.3
N=CC(F)(F)F + C = C=N + CC(F)(F)F	exchange of groups with methane	-1.2	-2.1	1.5
N=CC(F)(F)F + C = CC=N + FC(F)F	exchange of groups with methane	1.5	0.0	-0.0
O=C(C=CCS)CS + BrBr = O=C(CS)C(Br)C(Br)CS	addition of bromine to the C=C bond	-25.0	-12.7	9.3
O=C(C=CCS)CS + Cl = O=C(CS)C(Cl)CCS	addition of hydrogen chloride to the C=C bond	-12.7	-1.2	0.8
O=C(C=CCS)CS + C = C=CC(=O)CS + CCS	exchange of groups with methane	5.6	3.5	-2.6
O=C(C=CCS)CS + C#N = N#CC(O)(C=CCS)CS	addition of hydrogen cyanide to the carbonyl group	-10.1	1.8	-1.3
O=C(C=CCS)CS + Br = O=C(CS)CC(Br)CS	addition of hydrogen bromide to the C=C bond	-16.5	-5.1	3.8
O=C(C=CCS)CS + NO = ON=C(C=CCS)CS + O	oxime formation	-12.6	-10.7	7.8
O=C(C=CCS)CS + C = CC=CCS + O=CCS	exchange of groups with methane	9.8	7.4	-5.4
O=C(C=CCS)CS + O = OC(O)(C=CCS)CS	hydration of the carbonyl group	-6.7	5.6	-4.1
COC(=O)c1cccc(C(=O)CC(C)=O)c1 + ClCl = COC(=O)c1cccc(C(=O)CC(=O)CCl)c1 + Cl	chlorination of a saturated carbon	-25.4	-24.4	17.9
COC(=O)c1cccc(C(=O)CC(C)=O)c1 + C#N = COC(=O)c1cccc(C(O)(C#N)CC(C)=O)c1	addition of hydrogen cyanide to the carbonyl group	-10.3	1.4	-1.0
COC(=O)c1cccc(C(=O)CC(C)=O)c1 + ClCl = COC(=O)c1cccc(C(=O)C(Cl)C(C)=O)c1 + Cl	chlorination of a saturated carbon	-24.3	-23.6	17.3
COC(=O)c1cccc(C(=O)CC(C)=O)c1 + NO = COC(=O)c1cccc(C(=O)CC(C)=NO)c1 + O	oxime formation	-11.1	-9.5	6.9
COC(=O)c1cccc(C(=O)CC(C)=O)c1 + C#N = COC(=O)c1cccc(C(=O)CC(C)(O)C#N)c1	addition of hydrogen cyanide to the carbonyl group	-13.1	-0.9	0.6
COC(=O)c1cccc(C(=O)CC(C)=O)c1 + ClCl = COC(=O)c1cc(C(=O)CC(C)=O)ccc1Cl + Cl	chlorination of the aromatic ring	-24.1	-23.4	17.2
COC(=O)c1cccc(C(=O)CC(C)=O)c1 + O = COC(=O)c1cccc(C(=O)CC(C)(O)O)c1	hydration of the carbonyl group	-7.7	4.8	-3.5
COC(=O)c1cccc(C(=O)CC(C)=O)c1 + O[N+](=O)[O-] = COC(=O)c1ccc([N+](=O)[O-])c(C(=O)CC(C)=O)c1 + O	nitration of the aromatic ring with nitric acid	-23.2	-21.5	15.8
C=CCCOC(=O)C=CNC(C)=O + [H][H] = CCCCOC(=O)C=CNC(C)=O	hydrogenation of the C=C bond	-24.9	-17.3	12.7
C=CCCOC(=O)C=CNC(C)=O + ClCl = C=CCC(Cl)OC(=O)C=CNC(C)=O + Cl	chlorination of a saturated carbon	-30.5	-30.1	22.1
C=CCCOC(=O)C=CNC(C)=O + O = C=CCCOC(=O)CC(O)NC(C)=O	addition of water to the C=C bond	-6.9	4.3	-3.2
C=CCCOC(=O)C=CNC(C)=O + Br = C=CCCOC(=O)C(Br)CNC(C)=O	addition of hydrogen bromide to the C=C bond	-4.1	6.0	-4.4
C=CCCOC(=O)C=CNC(C)=O + O = C=CCCOC(=O)C=CN + CC(=O)O	hydrolysis of the C(=O)-N bond	2.5	0.0	-0.0
C=CCCOC(=O)C=CNC(C)=O + C=CC=C = C=CCCOC(=O)C1CC=CCC1NC(C)=O	Diels-Alder reaction with 1,3-butadiene	-31.3	-16.8	12.3
C=CCCOC(=O)C=CNC(C)=O + O = C=CCCOC(=O)C(O)CNC(C)=O	addition of water to the C=C bond	-1.8	9.8	-7.2
C=CCCOC(=O)C=CNC(C)=O + BrBr = C=CCCOC(=O)C(Br)C(Br)NC(C)=O	addition of bromine to the C=C bond	-17.4	-6.3	4.6
COc1ccc(C(F)(F)F)cn1 + O[N+](=O)[O-] = COc1ncc(C(F)(F)F)cc1[N+](=O)[O-] + O	nitration of the aromatic ring with nitric acid	-21.7	-20.4	14.9
COc1ccc(C(F)(F)F)cn1 + ClCl = COc1ncc(C(F)(F)F)cc1Cl + Cl	chlorination of the aromatic ring	-26.3	-25.7	18.8
COc1ccc(C(F)(F)F)cn1 + C = COc1ccc(C)cn1 + FC(F)F	exchange of groups with methane	5.1	3.0	-2.2
COc1ccc(C(F)(F)F)cn1 + O[N+](=O)[O-] = COc1cc([N+](=O)[O-])c(C(F)(F)F)cn1 + O	nitration of the aromatic ring with nitric acid	-20.5	-18.9	13.9
COc1ccc(C(F)(F)F)cn1 + ClCl = COc1ccc(C(F)(F)F)c(Cl)n1 + Cl	chlorination of the aromatic ring	-27.7	-27.0	19.8
COc1ccc(C(F)(F)F)cn1 + ClCl = FC(F)(F)c1ccc(OCCl)nc1 + Cl	chlorination of a saturated carbon	-28.8	-28.1	20.6
CC(C)CC(=O)Cc1ccc(F)cc1 + O[N+](=O)[O-] = CC(C)CC(=O)Cc1ccc(F)c([N+](=O)[O-])c1 + O	nitration of the aromatic ring with nitric acid	-23.2	-21.6	15.8
CC(C)CC(=O)Cc1ccc(F)cc1 + NO = CC(C)CC(Cc1ccc(F)cc1)=NO + O	oxime formation	-10.6	-8.9	6.5
CC(C)CC(=O)Cc1ccc(F)cc1 + ClCl = CC(C)C(Cl)C(=O)Cc1ccc(F)cc1 + Cl	chlorination of a saturated carbon	-28.1	-27.3	20.0
CC(C)CC(=O)Cc1ccc(F)cc1 + CN = CN=C(Cc1ccc(F)cc1)CC(C)C + O	imine formation with methylamine	0.3	1.8	-1.3
CC(C)CC(=O)Cc1ccc(F)cc1 + C = CCC(C)C + O=CCc1ccc(F)cc1	exchange of groups with methane	11.4	8.2	-6.0
CC(C)CC(=O)Cc1ccc(F)cc1 + O = CC(C)CC(O)(O)Cc1ccc(F)cc1	hydration of the carbonyl group	-4.3	7.5	-5.5
CC(C)CC(=O)Cc1ccc(F)cc1 + C = CC(=O)CC(C)C + Cc1ccc(F)cc1	exchange of groups with methane	2.7	-1.2	0.9
CC(C)CC(=O)Cc1ccc(F)cc1 + ClCl = CC(C)(Cl)CC(=O)Cc1ccc(F)cc1 + Cl	chlorination of a saturated carbon	-32.2	-30.9	22.6